Vibrations (calculated, isolated molecules, harmonic)

C=CCN(C)/C=C\N, C6H12N2

Frequencies (harmonic, cm-1): 49, 72, 97, 176, 215, 236, 307, 375, 396, 420, 441, 559, 626, 707, 716, 766, 893, 920, 937, 942, 988, 1020, 1037, 1085, 1135, 1163, 1183, 1202, 1276, 1297, 1313, 1317, 1382, 1425, 1454, 1465, 1493, 1503, 1511, 1636, 1694, 1726, 2952, 2954, 3074, 3090, 3132, 3138, 3141, 3155, 3209, 3235, 3523, 3647
Zero-point energy: 463 kJ/mol
Entropy at 298.15 K (vibrations below 60 cm^-1 counted as 60): 398.4 J/(mol K)
Rotational constants (GHz): 3.556, 1.199, 0.991

O=[N+]([O-])[C@@H]1CCCCS1, C5H9NO2S

Frequencies (harmonic, cm-1): 37, 121, 176, 245, 273, 337, 360, 396, 459, 517, 679, 682, 742, 789, 819, 845, 880, 927, 960, 990, 1051, 1082, 1115, 1158, 1182, 1270, 1276, 1300, 1309, 1341, 1374, 1388, 1399, 1405, 1475, 1481, 1490, 1500, 1608, 3034, 3043, 3049, 3069, 3083, 3092, 3102, 3128, 3129
Zero-point energy: 384 kJ/mol
Entropy at 298.15 K (vibrations below 60 cm^-1 counted as 60): 378.9 J/(mol K)
Rotational constants (GHz): 2.134, 1.227, 1.050

CCOCN(C(=O)CC(=O)OC)c1nnoc1CN(C)C, C12H20N4O5

Frequencies (harmonic, cm-1): 22, 38, 51, 59, 74, 85, 94, 101, 109, 115, 125, 137, 156, 182, 198, 212, 219, 253, 257, 267, 280, 297, 320, 354, 363, 372, 410, 413, 442, 468, 487, 526, 564, 611, 627, 649, 670, 705, 756, 790, 798, 826, 862, 876, 922, 934, 962, 982, 1000, 1035, 1047, 1063, 1070, 1090, 1109, 1125, 1142, 1156, 1170, 1184, 1188, 1196, 1200, 1210, 1223, 1253, 1295, 1306, 1313, 1320, 1334, 1372, 1388, 1391, 1408, 1431, 1432, 1445, 1446, 1463, 1467, 1477, 1479, 1483, 1493, 1498, 1499, 1500, 1503, 1509, 1513, 1518, 1522, 1535, 1665, 1763, 1782, 2947, 2951, 2956, 3018, 3048, 3058, 3060, 3074, 3080, 3087, 3093, 3126, 3131, 3134, 3137, 3143, 3144, 3148, 3153, 3182
Zero-point energy: 883 kJ/mol
Entropy at 298.15 K (vibrations below 60 cm^-1 counted as 60): 651.0 J/(mol K)
Rotational constants (GHz): 0.349, 0.291, 0.261

CCOC[C@@H]1CCC[C@@H]1C(=O)O, C9H16O3

Frequencies (harmonic, cm-1): 24, 50, 80, 88, 126, 168, 198, 220, 252, 280, 299, 312, 396, 446, 498, 566, 596, 626, 666, 750, 818, 825, 872, 886, 900, 938, 950, 972, 1019, 1039, 1049, 1065, 1114, 1142, 1148, 1167, 1170, 1191, 1210, 1221, 1250, 1272, 1301, 1304, 1310, 1329, 1341, 1347, 1352, 1371, 1395, 1414, 1434, 1457, 1491, 1495, 1500, 1507, 1513, 1517, 1534, 1799, 2981, 2990, 3026, 3029, 3032, 3042, 3049, 3053, 3070, 3089, 3104, 3106, 3116, 3129, 3133, 3768
Zero-point energy: 648 kJ/mol
Entropy at 298.15 K (vibrations below 60 cm^-1 counted as 60): 464.4 J/(mol K)
Rotational constants (GHz): 1.487, 0.659, 0.520

O=C1OC[C@@H](CO)[C@@H]1Oc1ccccc1, C11H12O4

Frequencies (harmonic, cm-1): 30, 55, 60, 106, 121, 168, 185, 225, 235, 266, 273, 351, 382, 418, 506, 542, 570, 594, 616, 622, 666, 700, 724, 766, 830, 841, 896, 902, 919, 953, 977, 988, 997, 1018, 1046, 1064, 1101, 1117, 1122, 1133, 1170, 1173, 1195, 1206, 1218, 1232, 1272, 1278, 1296, 1325, 1345, 1359, 1376, 1397, 1441, 1454, 1492, 1526, 1533, 1536, 1640, 1650, 1858, 3015, 3037, 3062, 3066, 3083, 3145, 3185, 3192, 3204, 3212, 3225, 3868
Zero-point energy: 570 kJ/mol
Entropy at 298.15 K (vibrations below 60 cm^-1 counted as 60): 481.2 J/(mol K)
Rotational constants (GHz): 1.080, 0.383, 0.323

CCC(CCC(C)=O)(OC)OC, C9H18O3

Frequencies (harmonic, cm-1): 37, 48, 101, 132, 135, 140, 162, 170, 181, 187, 201, 255, 272, 309, 350, 353, 382, 437, 455, 486, 570, 597, 614, 720, 772, 788, 855, 895, 955, 968, 990, 1027, 1048, 1082, 1105, 1116, 1129, 1168, 1184, 1187, 1201, 1204, 1225, 1234, 1247, 1295, 1324, 1369, 1388, 1391, 1411, 1422, 1458, 1467, 1473, 1475, 1486, 1491, 1496, 1505, 1507, 1512, 1522, 1524, 1533, 1777, 3020, 3026, 3028, 3040, 3051, 3054, 3078, 3086, 3090, 3091, 3096, 3109, 3122, 3127, 3140, 3140, 3142, 3163
Zero-point energy: 694 kJ/mol
Entropy at 298.15 K (vibrations below 60 cm^-1 counted as 60): 497.9 J/(mol K)
Rotational constants (GHz): 1.413, 0.637, 0.518